**Enthalpies of isomers of C12H16N6O (calculated, isolated molecules, 298.15 K, machine-learned potential, ±0.8 kcal/mol)**

| isomer | relative enthalpy (kcal/mol) |
| --- | --- |
| CC(C)c1c(C(N)=O)cc(NN)c2nc(N)cnc12 | 0.0 |
| O=C(C/C=N\c1nnnc2c1CCN2)NC1CCC1 | 57.6 |